Geometry of CN(C)c1cc(N(C)C)[nH]n1, C7H14N4 (calculated, isolated molecules, Å, at the energy minimum)

25
C7H14N4
H -2.4445 -3.5375 1.2535
H 1.6452 4.0373 -0.3351
H 1.5057 1.1848 -2.4290
H -1.3142 -2.6234 2.2808
H -0.8900 -4.0488 -0.3685
C 1.1411 3.2351 0.1982
H -0.9264 2.0393 1.3820
N -1.3462 0.0514 1.1563
H 2.6822 1.2857 -1.1047
C -0.4044 -3.0769 -0.3143
H 2.2949 2.7214 -2.0804
C 1.8830 1.8203 -1.6320
N 0.7934 2.1949 -0.7516
C 0.0403 -0.2045 -0.6360
H -2.7926 -1.8556 1.6950
C -0.8914 -0.8050 0.2523
H 0.5720 -0.6566 -1.4507
H -0.1088 -2.7942 -1.3217
H 1.7982 2.8741 0.9987
N -1.3473 -2.1158 0.2192
C -2.0074 -2.5574 1.4330
H 0.2434 3.6598 0.6440
C 0.1003 1.1150 -0.2270
N -0.7255 1.2270 0.8353
H 0.4990 -3.1703 0.3026

Rotational constants (GHz): 2.702, 0.620, 0.519